**Geometry, computed (gas phase, Å, at the energy minimum)**

24
C8H12NO2P
H 0.0682 3.2964 -0.2797
N 0.0815 -2.4493 -0.5426
H 1.2631 3.9446 -1.4033
C -1.4607 0.4659 0.2416
H -2.0187 0.2774 -0.6748
O 0.9426 -1.3503 -0.2631
C 2.3360 1.0408 -0.5157
C 1.1355 3.4191 -0.4590
C -0.9913 -2.3119 0.1378
H -1.9424 1.2741 0.7925
H -3.6953 -0.6157 2.0543
C 2.1091 -1.4095 -0.9669
H -3.6945 -1.3924 0.4610
H -3.3630 -2.3387 1.9288
P -1.4180 -1.0055 1.3412
H 1.5443 4.0397 0.3359
H 3.3985 -0.4964 0.4379
H -0.4436 0.7615 -0.0037
C -3.2157 -1.3764 1.4401
H -1.6809 -3.1386 -0.0095
C 3.0045 -0.2569 -0.5519
H 3.8385 -0.2470 -1.2492
O 2.4021 -2.2511 -1.7583
C 1.8001 2.1202 -0.4934
SMILES: CC#CCC(=O)O/N=C\P(C)C

16
C6H7BrFN
C 0.6247 0.9634 -0.5599
C 0.7933 -0.4232 -0.0261
Br 2.1818 -0.7220 1.2503
H 2.2748 -0.0124 -1.6264
H -1.1010 1.7719 0.0630
C -1.7231 -0.5644 2.4243
C 1.2140 -0.0862 -1.4445
H -0.1286 -2.3278 0.2540
H 0.6065 -0.4765 -2.2479
N -0.6741 1.4342 -0.7888
H -0.6860 2.1611 -1.4900
H -1.0963 -1.1584 -0.6473
H -2.2300 -0.2764 3.3114
C -0.4291 -1.2809 0.2058
F 1.5164 1.9045 -0.1032
C -1.1433 -0.9069 1.4252
SMILES: C#CC[C@@]1(Br)C[C@]1(N)F

16
C3H6FO5P
O 2.4729 -1.2756 -0.1858
C -2.5082 -0.1937 1.0981
H -3.4882 0.2785 1.0825
O 2.5266 -0.0668 -2.2820
O 0.3017 -0.5058 1.2777
H -1.5598 1.5710 0.3366
C -0.1542 0.0188 0.2952
P 2.2073 0.1498 -0.7642
O 0.5796 0.2714 -0.8157
H -2.1106 -0.1976 2.1103
H -1.8872 0.3561 -0.8879
F -2.6657 -1.5112 0.6995
C -1.5688 0.4956 0.1430
H 2.0156 -1.3732 0.6637
H 3.0175 0.6804 -2.6348
O 2.8216 1.3024 -0.1362
SMILES: O=C(CCF)OP(=O)(O)O

24
C9H13NSi
H -1.0863 -1.4849 0.1420
H 2.7686 1.9890 -2.6508
Si -2.8749 0.1070 -0.4796
C 2.4201 1.1596 -2.0486
C -1.4693 -0.5216 2.0555
C 0.9507 0.2716 -0.3654
H 0.9338 2.3208 -1.0252
H -2.1122 0.2709 2.4395
H -4.0372 -0.7908 -0.3156
C 1.3888 1.3454 -1.1347
H -2.5396 0.2005 -1.9155
H -1.7367 -1.4588 2.5367
H -3.2399 1.4531 0.0133
H 0.3414 0.6183 2.8220
C 1.5916 -0.9501 -0.5702
C 2.6122 -1.0363 -1.5065
C 0.0123 -0.0963 2.0704
N 3.0363 -0.0068 -2.2462
H 0.6685 -0.9656 2.0890
C -1.4119 -0.5059 0.5025
C -0.1599 0.4230 0.6229
H -0.4810 1.4672 0.6477
H 1.3067 -1.8307 -0.0103
H 3.1181 -1.9787 -1.6730
SMILES: [SiH3][C@@H]1CC[C@H]1c1ccncc1

27
C9H14N2O2
O -2.1069 0.1051 -1.7146
C -1.2222 -0.8483 2.2776
H -2.2682 0.3937 0.8827
N 1.8787 1.4811 -2.3105
C -0.3268 1.6481 -1.2963
H -0.8849 2.1232 -0.4873
H 2.7712 1.9486 -2.3641
N 0.0824 -2.2665 3.7540
H 0.5950 -3.1323 3.7354
H -2.2214 0.7875 -2.3865
C -0.1467 -1.7149 2.4899
H 0.0246 2.1531 -3.1010
H 1.5585 -2.6464 1.5764
C 0.5139 -1.3794 0.1924
C 0.7231 -1.9736 1.4312
C -0.7420 0.1728 -1.3449
H -0.1280 -0.3363 -2.1002
H 2.0639 0.4879 -2.3365
H 1.4963 1.3136 -0.1963
H 1.1892 -1.6096 -0.6232
H -1.9069 -0.6414 3.0904
H 1.3349 2.9185 -0.9150
H -0.7470 -2.3523 4.3177
C 1.1659 1.8563 -1.0845
C -0.5506 -0.5101 -0.0225
C -1.4188 -0.2569 1.0392
O -0.7270 2.2783 -2.5036
SMILES: NC[C@@H](O)[C@H](O)c1ccc(N)cc1

30
C9H18N2O
N -0.4213 -3.9551 -0.3150
H 1.1200 3.6403 -0.0973
H 1.2683 0.3865 -1.9143
C 0.1440 -1.5220 1.6435
C 0.7369 2.8080 0.4941
H -2.2389 -2.9748 -0.1142
H 1.5230 2.4963 1.1825
H 1.8803 2.0326 -1.8383
C 1.5169 1.2008 -1.2338
H 0.4355 -4.0971 0.2031
H 0.7100 0.3967 2.4374
C -0.7776 2.1522 -1.3692
H -0.1064 3.1715 1.0837
N -0.7927 -1.7364 0.6762
H -0.1825 -3.5697 -1.2183
H -1.1055 0.9773 1.0227
C -0.2757 0.5372 0.4613
H -0.4161 3.0017 -1.9494
C -1.2976 -3.0738 0.4235
O 0.5036 -2.3484 2.4612
C 0.3092 1.6565 -0.4151
H -0.2643 -0.9084 -1.1900
H -1.8857 -0.4992 -0.6168
H 1.6927 -0.1919 1.1032
H -1.6635 2.4722 -0.8183
H 2.3406 0.8753 -0.5993
C -0.8564 -0.6668 -0.3002
C 0.6705 -0.1101 1.4769
H -1.4909 -3.5252 1.3926
H -1.0765 1.3738 -2.0726
SMILES: CC(C)(C)[C@@H]1CC(=O)N(CN)C1